Reaction enthalpies from bond strengths (computed, gas phase, 298.15 K, bond dissociation enthalpies in kJ/mol, machine-learned potential, ±2 kJ/mol):

COC(=O)CCCC1CC1 + Cl → CCl + O=C(O)CCCC1CC1
Broken: C-O in COC(=O)CCCC1CC1 365.6, Cl-H in Cl 431.1
Formed: C-Cl in CCl 349.7, O-H in O=C(O)CCCC1CC1 457.9
ΔH = 796.7 - 807.6 = -10.9 kJ/mol

COC(=O)CCCCO + C → CCCCO + COC(C)=O
Broken: C-C in COC(=O)CCCCO 360.6, C-H in C 438.0
Formed: C-C in CCCCO 374.1, C-H in COC(C)=O 412.1
ΔH = 798.6 - 786.2 = 12.4 kJ/mol